**Calculated bond dissociation enthalpy by substituent (isolated molecules, 298.15 K, ±2 kJ/mol)**

| substituent | molecule | product | bond dissociation enthalpy (kJ/mol) |
| --- | --- | --- | --- |
| H | COC(O)CCC(=O)O | CO[CH]O + [CH2]CC(=O)O | 382.2 |
| 4-methoxyphenyl | COc1ccc(C(O)(CCC(=O)O)OC)cc1 | CO[C](O)c1ccc(OC)cc1 + [CH2]CC(=O)O | 340.5 |
| silyl | COC(O)([SiH3])CCC(=O)O | CO[C](O)[SiH3] + [CH2]CC(=O)O | 350.8 |
| 4-fluorophenyl | COC(O)(CCC(=O)O)c1ccc(F)cc1 | CO[C](O)c1ccc(F)cc1 + [CH2]CC(=O)O | 347.9 |
| ethynyl | C#CC(O)(CCC(=O)O)OC | C#C[C](O)OC + [CH2]CC(=O)O | 330.5 |
| methylthio | COC(O)(CCC(=O)O)SC | CO[C](O)SC + [CH2]CC(=O)O | 376.7 |

| substituent | molecule | product | bond dissociation enthalpy (kJ/mol) |
| --- | --- | --- | --- |
| ethyl | CCCOC(=O)NCc1ccccc1 | CC[CH]OC(=O)NCc1ccccc1 + [H] | 410.1 |
| carboxy | O=C(O)COC(=O)NCc1ccccc1 | O=C(O)[CH]OC(=O)NCc1ccccc1 + [H] | 387.4 |
| acetyl | CC(=O)COC(=O)NCc1ccccc1 | CC(=O)[CH]OC(=O)NCc1ccccc1 + [H] | 376.0 |
| mercapto | O=C(NCc1ccccc1)OCS | O=C(NCc1ccccc1)O[CH]S + [H] | 405.6 |
| H | COC(=O)NCc1ccccc1 | [CH2]OC(=O)NCc1ccccc1 + [H] | 414.7 |
| tert-butyl | CC(C)(C)COC(=O)NCc1ccccc1 | CC(C)(C)[CH]OC(=O)NCc1ccccc1 + [H] | 412.2 |
| methylthio | CSCOC(=O)NCc1ccccc1 | CS[CH]OC(=O)NCc1ccccc1 + [H] | 396.8 |
| methoxy | COCOC(=O)NCc1ccccc1 | CO[CH]OC(=O)NCc1ccccc1 + [H] | 414.8 |
| chloro | O=C(NCc1ccccc1)OCCl | O=C(NCc1ccccc1)O[CH]Cl + [H] | 412.6 |
| amino | NCOC(=O)NCc1ccccc1 | N[CH]OC(=O)NCc1ccccc1 + [H] | 406.5 |
| cyclopropyl | O=C(NCc1ccccc1)OCC1CC1 | O=C(NCc1ccccc1)O[CH]C1CC1 + [H] | 404.6 |
| methylsulfonyl | CS(=O)(=O)COC(=O)NCc1ccccc1 | CS(=O)(=O)[CH]OC(=O)NCc1ccccc1 + [H] | 416.3 |
| cyano | N#CCOC(=O)NCc1ccccc1 | N#C[CH]OC(=O)NCc1ccccc1 + [H] | 376.3 |
| nitro | O=C(NCc1ccccc1)OC[N+](=O)[O-] | O=C(NCc1ccccc1)O[CH][N+](=O)[O-] + [H] | 415.5 |
| formyl | O=CCOC(=O)NCc1ccccc1 | O=C[CH]OC(=O)NCc1ccccc1 + [H] | 372.1 |
| phenyl | O=C(NCc1ccccc1)OCc1ccccc1 | O=C(NCc1ccccc1)O[CH]c1ccccc1 + [H] | 364.1 |
| fluoro | O=C(NCc1ccccc1)OCF | O=C(NCc1ccccc1)O[CH]F + [H] | 426.3 |
| methyl | CCOC(=O)NCc1ccccc1 | C[CH]OC(=O)NCc1ccccc1 + [H] | 408.5 |
| ethynyl | C#CCOC(=O)NCc1ccccc1 | C#C[CH]OC(=O)NCc1ccccc1 + [H] | 363.7 |
| acetoxy | CC(=O)OCOC(=O)NCc1ccccc1 | CC(=O)O[CH]OC(=O)NCc1ccccc1 + [H] | 419.8 |

| substituent | molecule | product | bond dissociation enthalpy (kJ/mol) |
| --- | --- | --- | --- |
| tert-butyl | COP(=O)(OC)OCC(O)CC(C)(C)C | COP(=O)(OC)O[CH]C(O)CC(C)(C)C + [H] | 419.9 |
| methoxy | COCC(O)COP(=O)(OC)OC | COCC(O)[CH]OP(=O)(OC)OC + [H] | 421.5 |
| isopropyl | COP(=O)(OC)OCC(O)CC(C)C | COP(=O)(OC)O[CH]C(O)CC(C)C + [H] | 419.8 |
| trifluoromethyl | COP(=O)(OC)OCC(O)CC(F)(F)F | COP(=O)(OC)O[CH]C(O)CC(F)(F)F + [H] | 419.2 |
| fluoro | COP(=O)(OC)OCC(O)CF | COP(=O)(OC)O[CH]C(O)CF + [H] | 422.4 |
| methylthio | COP(=O)(OC)OCC(O)CSC | COP(=O)(OC)O[CH]C(O)CSC + [H] | 421.7 |
| H | COP(=O)(OC)OCC(C)O | COP(=O)(OC)O[CH]C(C)O + [H] | 421.9 |